Computed bond lengths and angles (gas phase, atoms numbered as in the SMILES, hydrogens last):

C/N=C\CCCl

| bond | length (Å) |
| --- | --- |
| C1-N2 | 1.459 |
| N2=C3 | 1.268 |
| C3-C4 | 1.505 |
| C4-C5 | 1.517 |
| C5-Cl6 | 1.787 |

| angle | value (degrees) |
| --- | --- |
| C1-N2-C3 | 118.7 |
| N2-C3-C4 | 129.0 |
| C3-C4-C5 | 111.3 |
| C4-C5-Cl6 | 110.7 |

C=CCc1ccc(C2CC2)[nH]1

| bond | length (Å) |
| --- | --- |
| C1=C2 | 1.333 |
| C2-C3 | 1.501 |
| C3-C4 | 1.494 |
| C4:C5 | 1.373 |
| C5:C6 | 1.425 |
| C6:C7 | 1.374 |
| C7-C8 | 1.473 |
| C8-C9 | 1.500 |
| C9-C10 | 1.501 |
| C7:N11 | 1.375 |
| N11:C4 | 1.372 |
| C10-C8 | 1.511 |

| angle | value (degrees) |
| --- | --- |
| C1-C2-C3 | 124.1 |
| C2-C3-C4 | 112.0 |
| C3-C4-C5 | 131.6 |
| C3-C4-N11 | 121.2 |
| C5-C4-N11 | 107.2 |
| C4-C5-C6 | 107.6 |
| C5-C6-C7 | 107.7 |
| C6-C7-C8 | 131.7 |
| C6-C7-N11 | 107.0 |
| C8-C7-N11 | 121.3 |
| C7-C8-C9 | 119.0 |
| C7-C8-C10 | 119.5 |
| C9-C8-C10 | 59.8 |
| C8-C9-C10 | 60.5 |